**Computed electron affinities of radicals (gas phase, 298.15 K, ±0.019 eV)**

{"radical": "Cc1csc([NH])n1", "anion": "Cc1csc([NH-])n1", "electron_affinity_ev": 1.995}
{"radical": "[O]CN1CCN(F)CC1", "anion": "[O-]CN1CCN(F)CC1", "electron_affinity_ev": 2.384}
{"radical": "[S]c1nc(Cl)co1", "anion": "[S-]c1nc(Cl)co1", "electron_affinity_ev": 3.002}